Calculated positions (Å), relaxed molecules. Atoms in no particular order

25
C10H12O3
H -2.055 -0.905 0.404
H -4.172 -0.109 0.628
H -4.735 0.785 2.056
H -1.362 3.307 0.747
C -1.430 -0.038 0.256
H 2.246 1.633 -1.852
C 2.647 -1.456 -0.324
O 2.025 -2.446 -1.147
O -3.020 1.486 1.290
H 0.821 3.028 -0.383
C 1.952 0.777 -1.253
C 0.643 0.896 -0.599
C 0.194 2.164 -0.201
H 3.743 -0.170 -1.736
C -1.021 2.332 0.432
C -1.841 1.226 0.668
H 2.417 -4.239 -0.741
H 0.092 -1.175 -0.724
H -3.370 -0.344 2.201
H 2.009 -1.259 0.538
C -0.198 -0.193 -0.375
O 1.841 -3.609 -0.293
H 3.610 -1.836 0.020
C -3.863 0.381 1.553
C 2.824 -0.237 -1.169

SMILES: COc1ccc(/C=C\COO)cc1

26
C6H15BO4
B -0.420 2.711 1.644
H 0.313 -1.404 0.965
C -0.286 -0.903 -2.419
O 0.170 3.362 2.677
H -1.242 -1.132 0.189
H -1.414 0.750 1.805
O 0.442 0.605 2.631
C 0.012 0.582 0.235
H 0.511 -3.510 -2.075
H 0.570 -3.511 -0.310
C -0.170 -0.921 0.112
H -0.058 0.158 -2.508
H 1.436 -1.385 -1.236
H 1.750 0.582 -0.681
H -0.578 1.101 -0.525
H 0.551 2.710 3.275
C 0.351 -1.536 -1.187
C 0.108 -3.040 -1.178
H -1.372 -1.007 -2.378
H -1.018 4.352 0.811
C -0.409 1.123 1.594
O 1.387 0.964 0.121
H -0.963 -3.250 -1.142
H 1.325 0.583 2.247
H 0.061 -1.395 -3.328
O -1.058 3.405 0.662

SMILES: CC(C)C[C@H](O)[C@@H](O)B(O)O

23
C10H9NO3
H -2.389 -3.021 0.099
C -1.033 1.365 -1.116
H 1.452 2.105 -1.984
C 0.172 1.715 -0.293
C 0.533 -3.713 1.244
C -0.376 -3.487 0.488
H 1.288 1.989 2.884
H -1.077 1.969 -2.018
H -0.765 1.395 1.616
N 2.445 2.346 1.225
C -1.340 -0.916 -0.731
C 1.291 2.006 1.802
H 1.336 -3.904 1.912
C -1.467 -3.218 -0.444
C 2.468 2.369 -0.111
O -1.784 -0.718 0.368
O -1.165 -2.110 -1.303
C 1.370 2.067 -0.905
H -1.949 1.483 -0.543
H -1.608 -4.058 -1.116
C 0.137 1.681 1.095
H 3.411 2.646 -0.564
O -0.951 0.011 -1.605

SMILES: C#CCOC(=O)OCc1ccncc1

34
C15H18O
C 1.072 -0.852 0.581
H 0.668 -1.374 -1.455
C -1.079 -1.812 -0.276
C 1.877 1.365 1.429
H -2.811 1.288 -3.287
H 2.884 -1.453 -1.377
C -2.027 -0.175 -1.929
H 1.207 -1.297 1.563
C 0.371 2.723 2.901
H 2.376 -4.402 -0.615
C -2.593 1.052 -2.254
H 0.585 3.062 0.850
H -2.823 2.365 0.858
H -1.808 -0.891 -2.713
H 0.646 2.141 3.771
H -1.445 -2.598 -0.937
C -2.883 1.973 -1.252
C 0.890 2.463 1.703
C -1.742 -0.504 -0.603
H -3.326 2.926 -1.502
H -0.340 3.525 3.044
H -1.810 0.193 1.424
O 0.899 -3.084 -0.322
C 0.441 -1.738 -0.447
H 2.082 0.815 2.348
H -1.300 -2.112 0.748
C -2.037 0.426 0.392
C 1.372 0.428 0.372
C 3.057 -2.510 -1.260
H 1.211 0.852 -0.617
H 2.819 1.810 1.093
C -2.604 1.655 0.073
H 4.012 -2.911 -1.559
C 2.160 -3.351 -0.743

SMILES: C=CC/C=C/[C@H](Cc1ccccc1)OC=C

19
C7H9NS2
C -0.021 -0.906 0.235
H -3.288 1.483 -2.278
H -3.691 2.570 -0.936
C 3.502 0.664 0.645
H 1.978 -2.010 1.924
H -2.268 -0.893 -1.848
C -3.043 1.758 -1.254
S -3.340 0.377 -0.136
C 1.336 -0.490 0.534
N -0.760 -0.263 -0.579
H -2.005 2.074 -1.190
S 2.026 0.911 -0.184
H -2.280 -1.718 -0.272
C 3.472 -0.448 1.442
H 4.305 -0.774 2.044
H 4.320 1.351 0.503
H -0.369 -1.806 0.753
C 2.222 -1.113 1.376
C -2.099 -0.765 -0.780

SMILES: CSC/N=C/c1cccs1

19
C7H10OS
H -2.672 1.381 0.902
C -2.154 2.049 0.232
C 1.001 -1.749 0.166
H -2.764 0.894 -1.556
H 1.561 0.344 -0.235
S 3.222 -1.475 1.737
H -0.116 2.198 -0.632
C 0.719 -0.326 -0.110
C -2.207 1.760 -1.231
O 0.130 -2.577 0.353
H 2.540 -3.234 0.215
H 3.022 -1.719 -0.589
H -2.210 2.593 -1.917
C 2.457 -2.152 0.236
H -1.338 -0.603 -0.049
H -2.115 3.079 0.549
C -0.927 1.502 -0.467
C -0.540 0.119 -0.198
H 2.394 -2.081 2.595

SMILES: O=C(/C=C/C1CC1)CS